Calculated conformers (isolated molecules, atoms numbered as in the SMILES, hydrogens last, machine-learned potential, ±0.004 eV)

C=C(C)CSSC[N+](=O)[O-]

conformer  shape                                                                                     relative energy (eV)
1          C1-C2-C4-S5 115°; C2-C4-S5-S6 -44°; C4-S5-S6-C7 -84°; S5-S6-C7-N8 84°; S6-C7-N8-O9 -96°   0.000
2          C1-C2-C4-S5 110°; C2-C4-S5-S6 -70°; C4-S5-S6-C7 99°; S5-S6-C7-N8 -90°; S6-C7-N8-O9 121°   0.010
3          C1-C2-C4-S5 114°; C2-C4-S5-S6 -68°; C4-S5-S6-C7 87°; S5-S6-C7-N8 67°; S6-C7-N8-O9 73°     0.026
4          C1-C2-C4-S5 -100°; C2-C4-S5-S6 -161°; C4-S5-S6-C7 91°; S5-S6-C7-N8 -74°; S6-C7-N8-O9 99°  0.062
5          C1-C2-C4-S5 102°; C2-C4-S5-S6 158°; C4-S5-S6-C7 88°; S5-S6-C7-N8 -80°; S6-C7-N8-O9 -83°   0.069

C=C(C)CSSCc1ccc(C#N)cc1

conformer  shape                                                                                     relative energy (eV)
1          C1-C2-C4-S5 114°; C2-C4-S5-S6 -60°; C4-S5-S6-C7 -91°; S5-S6-C7-C8 63°; S6-C7-C8-C9 74°    0.000
2          C1-C2-C4-S5 108°; C2-C4-S5-S6 -71°; C4-S5-S6-C7 93°; S5-S6-C7-C8 59°; S6-C7-C8-C9 64°     0.033
3          C1-C2-C4-S5 100°; C2-C4-S5-S6 174°; C4-S5-S6-C7 -92°; S5-S6-C7-C8 61°; S6-C7-C8-C9 74°    0.038
4          C1-C2-C4-S5 111°; C2-C4-S5-S6 -66°; C4-S5-S6-C7 91°; S5-S6-C7-C8 -178°; S6-C7-C8-C9 89°   0.044
5          C1-C2-C4-S5 116°; C2-C4-S5-S6 -85°; C4-S5-S6-C7 107°; S5-S6-C7-C8 -73°; S6-C7-C8-C9 106°  0.046

C=C(C)CSSCc1ccco1

conformer  shape                                                                                       relative energy (eV)
1          C1-C2-C4-S5 -101°; C2-C4-S5-S6 -171°; C4-S5-S6-C7 90°; S5-S6-C7-C8 -59°; S6-C7-C8-C9 106°   0.000
2          C1-C2-C4-S5 -105°; C2-C4-S5-S6 -175°; C4-S5-S6-C7 -90°; S5-S6-C7-C8 56°; S6-C7-C8-C9 -104°  0.007
3          C1-C2-C4-S5 107°; C2-C4-S5-S6 -64°; C4-S5-S6-C7 91°; S5-S6-C7-C8 -176°; S6-C7-C8-C9 -94°    0.034
4          C1-C2-C4-S5 111°; C2-C4-S5-S6 -67°; C4-S5-S6-C7 91°; S5-S6-C7-C8 55°; S6-C7-C8-C9 55°       0.035

C=CCCSSC

conformer  shape                                                                   relative energy (eV)
1          C1-C2-C3-C4 -116°; C2-C3-C4-S5 -178°; C3-C4-S5-S6 68°; C4-S5-S6-C7 86°  0.000
2          C1-C2-C3-C4 116°; C2-C3-C4-S5 179°; C3-C4-S5-S6 68°; C4-S5-S6-C7 86°    0.002
3          C1-C2-C3-C4 117°; C2-C3-C4-S5 -179°; C3-C4-S5-S6 -63°; C4-S5-S6-C7 95°  0.010
4          C1-C2-C3-C4 122°; C2-C3-C4-S5 62°; C3-C4-S5-S6 64°; C4-S5-S6-C7 -95°    0.012
5          C1-C2-C3-C4 133°; C2-C3-C4-S5 -64°; C3-C4-S5-S6 -68°; C4-S5-S6-C7 96°   0.027

C=CCCSSCCC#N

conformer  shape                                                                                     relative energy (eV)
1          C1-C2-C3-C4 135°; C2-C3-C4-S5 -57°; C3-C4-S5-S6 -69°; C4-S5-S6-C7 89°; S5-S6-C7-C8 55°    0.000
2          C1-C2-C3-C4 122°; C2-C3-C4-S5 62°; C3-C4-S5-S6 63°; C4-S5-S6-C7 -94°; S5-S6-C7-C8 -63°    0.039
3          C1-C2-C3-C4 120°; C2-C3-C4-S5 -65°; C3-C4-S5-S6 -65°; C4-S5-S6-C7 -86°; S5-S6-C7-C8 -67°  0.042
4          C1-C2-C3-C4 0°; C2-C3-C4-S5 -177°; C3-C4-S5-S6 -67°; C4-S5-S6-C7 96°; S5-S6-C7-C8 66°     0.058
5          C1-C2-C3-C4 115°; C2-C3-C4-S5 179°; C3-C4-S5-S6 68°; C4-S5-S6-C7 86°; S5-S6-C7-C8 67°     0.060

C=CCCSSCCC(C)=O

conformer  shape                                                                                       relative energy (eV)
1          C1-C2-C3-C4 120°; C2-C3-C4-S5 66°; C3-C4-S5-S6 64°; C4-S5-S6-C7 80°; S5-S6-C7-C8 45°        0.000
2          C1-C2-C3-C4 -117°; C2-C3-C4-S5 -179°; C3-C4-S5-S6 67°; C4-S5-S6-C7 87°; S5-S6-C7-C8 67°     0.042
3          C1-C2-C3-C4 -103°; C2-C3-C4-S5 -173°; C3-C4-S5-S6 -57°; C4-S5-S6-C7 -93°; S5-S6-C7-C8 66°   0.044
4          C1-C2-C3-C4 -113°; C2-C3-C4-S5 -179°; C3-C4-S5-S6 -68°; C4-S5-S6-C7 -85°; S5-S6-C7-C8 -66°  0.046
5          C1-C2-C3-C4 120°; C2-C3-C4-S5 -70°; C3-C4-S5-S6 116°; C4-S5-S6-C7 -85°; S5-S6-C7-C8 -58°    0.051